Enthalpies of isomers, computed (isolated molecules, 298.15 K)

C6H8F3NO (±0.2 kcal/mol):

| isomer | ΔH relative to the lowest isomer listed (kcal/mol) |
| --- | --- |
| CN(/C=C\C(F)(F)F)CC=O | 4.3 |
| CN(/C=C/C(F)(F)F)CC=O | 0.0 |

C8H10BNO5 (±0.7 kcal/mol):

| isomer | ΔH relative to the lowest isomer listed (kcal/mol) |
| --- | --- |
| O=C(O)[C@H](NOc1ccccc1)B(O)O | 37.3 |
| CCOc1ccnc(C(=O)O)c1B(O)O | 0.0 |

C17H30N2O (±0.3 kcal/mol):

| isomer | ΔH relative to the lowest isomer listed (kcal/mol) |
| --- | --- |
| O=C(NC1CCCCC1)[C@]12CCC[C@@H]1CCCCNC2 | 0.2 |
| O=C(NC1CCCCC1)[C@]12CCC[C@H]1CCCCNC2 | 0.0 |

C7H9NOS (±0.5 kcal/mol):

| isomer | ΔH relative to the lowest isomer listed (kcal/mol) |
| --- | --- |
| CC#C/C=N\C(=O)CSC | 55.0 |
| C=CO[C@H](C#N)/C=C/SC | 54.9 |
| CC#CCC(=O)/N=C/SC | 50.2 |
| C=C[C@H](S)O/C=C\CC#N | 49.9 |
| C=C[C@H](O/C=C\C#N)SC | 48.2 |
| CSC/N=C/c1ccco1 | 36.6 |
| CSC/C=C/C(=O)CC#N | 28.5 |
| OC/C=N/Cc1cccs1 | 28.4 |
| CSCC(=O)/C=C/CC#N | 27.6 |
| NCC(=O)Cc1cccs1 | 14.5 |
| CNC(=O)Cc1cccs1 | 0.7 |
| CC(=O)NCc1cccs1 | 0.0 |

C9H12N2O2 (±0.2 kcal/mol):

| isomer | ΔH relative to the lowest isomer listed (kcal/mol) |
| --- | --- |
| C=C[C@H](CC#N)C[C@H](C=C)[N+](=O)[O-] | 0.4 |
| C=C[C@H](CC#N)C[C@@H](C=C)[N+](=O)[O-] | 0.0 |

C9H12N2O4 (±0.7 kcal/mol):

| isomer | ΔH relative to the lowest isomer listed (kcal/mol) |
| --- | --- |
| CO[C@](O)(/C=N/O)c1cccc(NO)c1 | 111.5 |
| CC(=O)Nc1cc([N+](=O)[O-])oc1C(C)C | 95.8 |
| COC(=O)[C@H](O)[C@H](NO)c1cccnc1 | 68.2 |
| O=C(O)[C@H]1CCC[C@H](Oc2ncon2)C1 | 41.5 |
| COC(=O)[C@H](C=O)c1nccn1CCO | 40.7 |
| CO[C@](O)(CC(C)=O)Oc1cnccn1 | 40.6 |
| CC(=O)Nc1oc(C(=O)O)cc1N(C)C | 32.1 |
| C[C@H](CCO)Oc1nccnc1C(=O)O | 28.3 |
| CC(C)(C)c1ncn(C(=O)O)c1C(=O)O | 0.0 |

C13H16BrN7OS2 (±0.3 kcal/mol):

| isomer | ΔH relative to the lowest isomer listed (kcal/mol) |
| --- | --- |
| CS[C@](N[C@H]1CCCCS1)(Oc1nnncc1Br)c1cncnn1 | 2.2 |
| CS[C@](N[C@@H]1CCCCS1)(Oc1nnncc1Br)c1cncnn1 | 0.0 |

C15H25F2N3O3 (±0.3 kcal/mol):

| isomer | ΔH relative to the lowest isomer listed (kcal/mol) |
| --- | --- |
| CC(C)[C@H]1C[C@@H](Oc2[nH]ccc2N(C)C)CN[C@H](OC(F)F)O1 | 2.6 |
| CC(C)[C@H]1C[C@@H](Oc2[nH]ccc2N(C)C)CN[C@@H](OC(F)F)O1 | 2.5 |
| CC(C)[C@H]1C[C@H](Oc2[nH]ccc2N(C)C)CN[C@@H](OC(F)F)O1 | 2.4 |
| CC(C)[C@H]1C[C@H](Oc2[nH]ccc2N(C)C)CN[C@H](OC(F)F)O1 | 0.0 |